Relaxed molecules: calculated positions (Å); atoms in the order of the SMILES, hydrogens last

Nc1ccc(C(=O)/C=C/[C@@H](O)CO)cc1

atom x y z
N1 -4.903 -1.270 1.940
C2 -3.716 -1.059 1.257
C3 -3.476 -1.708 0.038
C4 -2.319 -1.455 -0.672
C5 -1.359 -0.557 -0.192
C6 -0.148 -0.314 -1.011
O7 -0.059 -0.760 -2.144
C8 0.963 0.484 -0.424
C9 1.902 1.007 -1.215
C10 3.087 1.788 -0.728
O11 3.078 1.996 0.666
C12 4.376 1.075 -1.132
O13 4.524 -0.125 -0.390
C14 -1.604 0.088 1.023
C15 -2.768 -0.153 1.737
H16 -5.368 -2.138 1.741
H17 -4.881 -1.057 2.923
H18 -4.209 -2.404 -0.347
H19 -2.132 -1.947 -1.616
H20 1.006 0.659 0.641
H21 1.828 0.842 -2.285
H22 3.077 2.774 -1.201
H23 3.489 1.215 1.053
H24 5.229 1.696 -0.870
H25 4.390 0.887 -2.208
H26 3.836 -0.735 -0.668
H27 -0.896 0.803 1.417
H28 -2.949 0.366 2.669

Angles: N1–C2–C3 120°, N1–C2–C15 121°, C3–C2–C15 119°, C2–C3–C4 120°, C3–C4–C5 121°, C4–C5–C6 118°, C4–C5–C14 118°, C6–C5–C14 123°, C5–C6–O7 121°, C5–C6–C8 119°, O7–C6–C8 120°, C6–C8–C9 120°, C8–C9–C10 125°, C9–C10–O11 113°, C9–C10–C12 110°, O11–C10–C12 110°, C10–C12–O13 110°, C5–C14–C15 121°, C2–C15–C14 120°

C10 [C@@H]: H22, O11, C12 clockwise seen from C9
C8=C9 E: C6 and C10 on opposite sides

CO/C(CBr)=N\C[Si](C)(C)C

atom x y z
C1 2.782 -0.742 1.849
O2 1.497 -0.441 1.317
C3 0.746 -1.453 0.806
C4 1.402 -2.737 0.423
Br5 2.487 -2.502 -1.189
N6 -0.498 -1.326 0.597
C7 -1.139 -0.064 0.914
Si8 -1.232 1.019 -0.635
C9 -2.231 0.125 -1.932
C10 0.492 1.346 -1.269
C11 -2.066 2.622 -0.157
H12 3.442 -1.158 1.089
H13 3.184 0.204 2.195
H14 2.705 -1.427 2.695
H15 0.636 -3.456 0.169
H16 2.078 -3.132 1.171
H17 -0.634 0.484 1.716
H18 -2.161 -0.277 1.234
H19 -1.779 -0.841 -2.159
H20 -2.285 0.701 -2.856
H21 -3.252 -0.057 -1.590
H22 0.997 0.414 -1.528
H23 1.097 1.854 -0.519
H24 0.461 1.969 -2.165
H25 -1.491 3.156 0.600
H26 -2.172 3.280 -1.021
H27 -3.065 2.442 0.246

Angles: C1–O2–C3 119°, O2–C3–C4 120°, O2–C3–N6 122°, C4–C3–N6 118°, C3–C4–Br5 111°, C3–N6–C7 119°, N6–C7–Si8 110°, C7–Si8–C9 109°, C7–Si8–C10 109°, C7–Si8–C11 108°, C9–Si8–C10 110°, C9–Si8–C11 110°, C10–Si8–C11 110°

C3=N6 Z: O2 and C7 on the same side

C#C[C@H]1C=C[C@@H](CF)C=C1

atom x y z
C1 3.122 -0.590 -1.625
C2 1.919 -0.506 -1.588
C3 0.454 -0.405 -1.533
C4 -0.109 -1.433 -0.588
C5 -0.876 -1.130 0.457
C6 -1.256 0.268 0.839
C7 -0.749 0.559 2.244
F8 -1.233 1.788 2.672
C9 -0.741 1.288 -0.131
C10 0.030 0.995 -1.176
H11 4.179 -0.663 -1.658
H12 0.088 -0.630 -2.541
H13 0.139 -2.466 -0.799
H14 -1.250 -1.929 1.086
H15 -2.348 0.342 0.889
H16 -1.097 -0.196 2.949
H17 0.340 0.604 2.260
H18 -1.003 2.319 0.066
H19 0.391 1.783 -1.824

Angles: C1–C2–C3 180°, C2–C3–C4 110°, C2–C3–C10 111°, C4–C3–C10 112°, C3–C4–C5 124°, C4–C5–C6 124°, C5–C6–C7 109°, C5–C6–C9 113°, C7–C6–C9 111°, C6–C7–F8 110°, C6–C9–C10 124°, C3–C10–C9 124°

C6 [C@@H]: H15, C7, C9 clockwise seen from C5

OCC[C@H]1CC[C@@H](c2ccncc2)CC1

atom x y z
O1 2.738 -3.437 0.224
C2 1.537 -3.915 -0.373
C3 0.370 -3.304 0.374
C4 0.351 -1.780 0.349
C5 0.331 -1.228 -1.087
C6 -0.306 0.166 -1.172
C7 -0.013 0.961 0.101
C8 -0.378 2.416 -0.013
C9 0.533 3.419 0.300
C10 0.150 4.752 0.197
N11 -1.062 5.148 -0.196
C12 -1.934 4.182 -0.497
C13 -1.647 2.826 -0.419
C14 -0.733 0.293 1.292
C15 -0.842 -1.227 1.120
H16 3.481 -3.839 -0.227
H17 1.501 -3.636 -1.430
H18 1.485 -5.005 -0.309
H19 -0.557 -3.685 -0.065
H20 0.404 -3.650 1.410
H21 1.263 -1.433 0.842
H22 1.350 -1.187 -1.473
H23 -0.223 -1.916 -1.732
H24 -1.389 0.077 -1.292
H25 0.062 0.700 -2.048
H26 1.065 0.910 0.277
H27 1.535 3.170 0.621
H28 0.851 5.540 0.440
H29 -2.915 4.511 -0.816
H30 -2.410 2.104 -0.677
H31 -1.729 0.727 1.399
H32 -0.189 0.530 2.209
H33 -1.757 -1.480 0.575
H34 -0.922 -1.707 2.096

Angles: O1–C2–C3 108°, C2–C3–C4 114°, C3–C4–C5 112°, C3–C4–C15 111°, C5–C4–C15 109°, C4–C5–C6 113°, C5–C6–C7 110°, C6–C7–C8 113°, C6–C7–C14 109°, C8–C7–C14 111°, C7–C8–C9 121°, C7–C8–C13 122°, C9–C8–C13 117°, C8–C9–C10 120°, C9–C10–N11 124°, C10–N11–C12 116°, N11–C12–C13 124°, C8–C13–C12 119°, C7–C14–C15 112°, C4–C15–C14 111°

C7 [C@@H]: H26, C8, C14 clockwise seen from C6